Conformers, computed (gas phase, atoms numbered as in the SMILES, hydrogens last, machine-learned potential, ±0.4 kJ/mol)

CNc1ccc(C#Cc2nc(S(N)(=O)=O)ccc2S)cc1:

{"conformer": "1", "shape": "C1-N2-C3-C4 167°; N10-C11-S12-N13 42°; C11-S12-N13-H28 68°; C17-C18-S19-H32 178°", "energy_above_the_lowest_kj_per_mol": 0.0}
{"conformer": "2", "shape": "C1-N2-C3-C4 15°; N10-C11-S12-N13 42°; C11-S12-N13-H28 68°; C17-C18-S19-H32 178°", "energy_above_the_lowest_kj_per_mol": 0.1}
{"conformer": "3", "shape": "C1-N2-C3-C4 14°; N10-C11-S12-N13 -57°; C11-S12-N13-H28 -126°; C17-C18-S19-H32 178°", "energy_above_the_lowest_kj_per_mol": 6.6}
{"conformer": "4", "shape": "C1-N2-C3-C4 -15°; N10-C11-S12-N13 60°; C11-S12-N13-H28 -103°; C17-C18-S19-H32 -176°", "energy_above_the_lowest_kj_per_mol": 6.7}

CNc1ccc(C#N)c(NC(=O)CCl)n1:

{"conformer": "1", "shape": "C1-N2-C3-C4 -179°; C6-C9-N10-C11 -170°; C9-N10-C11-O12 -174°; N10-C11-C13-Cl14 68°", "energy_above_the_lowest_kj_per_mol": 0.0}
{"conformer": "2", "shape": "C1-N2-C3-C4 177°; C6-C9-N10-C11 170°; C9-N10-C11-O12 0°; N10-C11-C13-Cl14 4°", "energy_above_the_lowest_kj_per_mol": 2.6}
{"conformer": "3", "shape": "C1-N2-C3-C4 175°; C6-C9-N10-C11 52°; C9-N10-C11-O12 -7°; N10-C11-C13-Cl14 -17°", "energy_above_the_lowest_kj_per_mol": 2.6}
{"conformer": "4", "shape": "C1-N2-C3-C4 -176°; C6-C9-N10-C11 -179°; C9-N10-C11-O12 -180°; N10-C11-C13-Cl14 180°", "energy_above_the_lowest_kj_per_mol": 3.8}